Electron affinities of radicals (computed, isolated molecules, 298.15 K, from a machine-learned potential, ±0.5 kcal/mol)

radical	anion	electron affinity (kcal/mol)
C[Si](C)(C)c1cnc([O])cn1	C[Si](C)(C)c1cnc([O-])cn1	72.4
[NH]C(=O)c1nc(Cl)co1	[NH-]C(=O)c1nc(Cl)co1	79.5